Computed vibrations of O=C(OC1(Cl)CCCCC1)[C@H]1S[C@@H]2CCSCC[C@@H]2S1, C14H21ClO2S3 (gas phase, harmonic)

Vibrational wavenumbers, cm⁻¹: 16, 24, 31, 76, 86, 101, 131, 143, 159, 181, 202, 218, 225, 242, 259, 271, 295, 311, 317, 323, 378, 391, 422, 436, 442, 456, 465, 476, 563, 570, 617, 649, 687, 695, 718, 737, 764, 796, 808, 814, 826, 837, 862, 874, 897, 921, 926, 950, 953, 970, 994, 994, 1036, 1042, 1051, 1074, 1081, 1091, 1115, 1131, 1146, 1161, 1163, 1173, 1184, 1194, 1198, 1241, 1257, 1265, 1278, 1289, 1304, 1308, 1313, 1322, 1325, 1346, 1364, 1367, 1374, 1383, 1392, 1392, 1395, 1395, 1467, 1473, 1482, 1485, 1490, 1495, 1498, 1499, 1511, 1787, 3024, 3034, 3039, 3040, 3043, 3046, 3046, 3048, 3060, 3063, 3072, 3085, 3089, 3092, 3092, 3096, 3097, 3104, 3116, 3120, 3122
Zero-point energy: 9.198 eV
Entropy at 298.15 K (vibrations below 60 cm^-1 counted as 60): 602.4 J/(mol K)
Rotational constants (GHz): 0.615, 0.105, 0.101